Calculated reaction enthalpies from bond strengths (isolated molecules, 298.15 K, bond dissociation enthalpies in kcal/mol, from a machine-learned potential, ±0.5 kcal/mol)

CCc1cc(C(C)(C)C)on1 + BrBr -> CC(C)(C)c1cc(Br)no1 + CCBr: ΔH 0.1 kcal/mol
  broken: C-C in CCc1cc(C(C)(C)C)on1 108.2, Br-Br in BrBr 46.0
  formed: C-Br in CC(C)(C)c1cc(Br)no1 83.2, C-Br in CCBr 70.9

CSc1cncc(Br)c1 + [H][H] -> CSc1cccnc1 + Br: ΔH -14.5 kcal/mol
  broken: C-Br in CSc1cncc(Br)c1 81.5, H-H in [H][H] 104.1
  formed: C-H in CSc1cccnc1 112.9, Br-H in Br 87.2

COCCCC(=O)OC + Cl -> COCCCCl + COC=O: ΔH 12.5 kcal/mol
  broken: C-C in COCCCC(=O)OC 94.7, Cl-H in Cl 103.0
  formed: C-Cl in COCCCCl 85.8, C-H in COC=O 99.4

O=NOCC(=O)CBr + Cl -> O=NOCC(=O)C(Cl)Br + [H][H]: ΔH 20.6 kcal/mol
  broken: C-H in O=NOCC(=O)CBr 92.0, Cl-H in Cl 103.0
  formed: C-Cl in O=NOCC(=O)C(Cl)Br 70.3, H-H in [H][H] 104.1

O=C(O)CC(Br)CO + Br -> O=C(O)C(Br)C(Br)CO + [H][H]: ΔH 17.4 kcal/mol
  broken: C-H in O=C(O)CC(Br)CO 93.3, Br-H in Br 87.2
  formed: C-Br in O=C(O)C(Br)C(Br)CO 59.0, H-H in [H][H] 104.1